Reaction thermochemistry (calculated, gas phase, 298.15 K, machine-learned potential, ±0.6 kcal/mol):

| reaction | type | reaction enthalpy (kcal/mol) |
| --- | --- | --- |
| ONC1OCCCS1 + hydrogen peroxide (OO) ⇌ O=S1CCCOC1NO + water (O) | oxidation of the sulfur atom with hydrogen peroxide | -50.8 |
| ONC1OCCCS1 + chlorine (ClCl) ⇌ ONC1OC(Cl)CCS1 + hydrogen chloride (Cl) | chlorination of a saturated carbon | -31.8 |
| ONC1OCCCS1 + chlorine (ClCl) ⇌ ONC1(Cl)OCCCS1 + hydrogen chloride (Cl) | chlorination of a saturated carbon | -30.3 |
| ONCCC1CC1 + chlorine (ClCl) ⇌ ONCC(Cl)C1CC1 + hydrogen chloride (Cl) | chlorination of a saturated carbon | -32.4 |
| ONCCC1CC1 + hydrogen ([H][H]) ⇌ CCCCCNO | opening of the three-membered ring with hydrogen | -35.0 |
| ONCCC1CC1 + hydrogen ([H][H]) ⇌ CC(C)CCNO | opening of the three-membered ring with hydrogen | -36.3 |
| ONCCC1CC1 + methane (C) ⇌ ethylcyclopropane (CCC1CC1) + CNO | exchange of groups with methane | 5.1 |
| ONCCC1CC1 + methane (C) ⇌ methylcyclopropane (CC1CC1) + CCNO | exchange of groups with methane | 3.3 |
| ONCCC1CC1 + chlorine (ClCl) ⇌ ONCCC1CC1Cl + hydrogen chloride (Cl) | chlorination of a saturated carbon | -28.4 |
| ONCc1cnon1 + chlorine (ClCl) ⇌ ONCc1nonc1Cl + hydrogen chloride (Cl) | chlorination of the aromatic ring | -24.5 |
| ONCc1cnon1 + nitric acid (O[N+](=O)[O-]) ⇌ O=[N+]([O-])c1nonc1CNO + water (O) | nitration of the aromatic ring with nitric acid | -19.3 |
| ONCc1cnon1 + chlorine (ClCl) ⇌ ONC(Cl)c1cnon1 + hydrogen chloride (Cl) | chlorination of a saturated carbon | -29.4 |
| ONCc1cocn1 + nitric acid (O[N+](=O)[O-]) ⇌ O=[N+]([O-])c1ocnc1CNO + water (O) | nitration of the aromatic ring with nitric acid | -22.8 |
| ONCc1cocn1 + chlorine (ClCl) ⇌ ONCc1coc(Cl)n1 + hydrogen chloride (Cl) | chlorination of the aromatic ring | -25.8 |
| ONCc1cocn1 + nitric acid (O[N+](=O)[O-]) ⇌ O=[N+]([O-])c1nc(CNO)co1 + water (O) | nitration of the aromatic ring with nitric acid | -19.4 |
| ONCc1cocn1 + chlorine (ClCl) ⇌ ONCc1ncoc1Cl + hydrogen chloride (Cl) | chlorination of the aromatic ring | -25.6 |
| ONCc1cocn1 + methane (C) ⇌ CNO + Cc1cocn1 | exchange of groups with methane | 3.5 |
| ONCc1cocn1 + chlorine (ClCl) ⇌ ONC(Cl)c1cocn1 + hydrogen chloride (Cl) | chlorination of a saturated carbon | -30.9 |
| ONCc1nnsn1 + chlorine (ClCl) ⇌ ONC(Cl)c1nnsn1 + hydrogen chloride (Cl) | chlorination of a saturated carbon | -28.5 |
| ONc1c[nH]nn1 + chlorine (ClCl) ⇌ ONc1nn[nH]c1Cl + hydrogen chloride (Cl) | chlorination of the aromatic ring | -23.9 |
| ONc1c[nH]nn1 + nitric acid (O[N+](=O)[O-]) ⇌ O=[N+]([O-])c1[nH]nnc1NO + water (O) | nitration of the aromatic ring with nitric acid | -24.1 |